# Computed heats of reaction (gas phase, 298.15 K, machine-learned potential, ±3 kJ/mol)

reaction	heat of reaction (kJ/mol)	ΔG (kJ/mol)	log10 K
trifluoromethoxycyclobutane, FC(F)(F)OC1CCC1 + chlorine, ClCl -> FC(F)(F)OC1CCC1Cl + hydrogen chloride, Cl	-127.3	-125.0	21.9
trifluoromethoxycyclobutane, FC(F)(F)OC1CCC1 + hydrogen, [H][H] -> CCCCOC(F)(F)F	-134.7	-105.7	18.5
trifluoromethoxycyclobutane, FC(F)(F)OC1CCC1 + hydrogen, [H][H] -> CCC(C)OC(F)(F)F	-150.5	-120.1	21.0
trifluoromethoxycyclobutane, FC(F)(F)OC1CCC1 + chlorine, ClCl -> FC(F)(F)OC1(Cl)CCC1 + hydrogen chloride, Cl	-120.6	-116.1	20.3
O=CCC=NCCO + methanol, CO -> COC(O)CC=NCCO	-53.4	0.0	0.0
O=CCC=NCCO -> O=CCC=NCC=O + hydrogen, [H][H]	83.9	44.8	-7.8
O=CCC=NCCO + hydrogen, [H][H] -> OCCC=NCCO	-85.7	-47.0	8.2
O=CCC=NCCO + chlorine, ClCl -> O=CC(Cl)C=NCCO + hydrogen chloride, Cl	-109.3	-107.3	18.8
O=CCC=NCCO + methane, C -> CC=NCCO + acetaldehyde, CC=O	2.5	-6.7	1.2
O=CCC=NCCO + hydroxylamine, NO -> OCCN=CCC=NO + water, O	-63.4	-52.8	9.2
O=CCC=NCCO + hydrogen cyanide, C#N -> N#CC(O)CC=NCCO	-68.0	-19.7	3.5
O=CCC=NCCO + hydrogen peroxide, OO -> O=C(O)CC=NCCO + water, O	-371.9	-365.3	64.0